# Bond dissociation enthalpies, calculated (gas phase, 298.15 K, ±0.5 kcal/mol)

## CC(=S)OCc1ccccc1

bond: radicals formed, bond dissociation enthalpy (kcal/mol)
C-O: CC([O])=S + [CH2]c1ccccc1, 51.4
C-H: CC(=S)O[CH]c1ccccc1 + [H], 86.2
C-C: [CH3] + S=[C]OCc1ccccc1, 89.9
C-H: [CH2]C(=S)OCc1ccccc1 + [H], 91.6
C-O: C[C]=S + [O]Cc1ccccc1, 95.2
C-C: [CH2]OC(C)=S + [c]1ccccc1, 101.5
C-H: CC(=S)OCc1c[c]ccc1 + [H], 112.8
C-H: CC(=S)OCc1cc[c]cc1 + [H], 112.8
C-H: CC(=S)OCc1[c]cccc1 + [H], 113.0

## O=C1C=CC(=O)C(c2ccco2)=C1

C-H: O=C1C=[C]C(=O)C(c2ccco2)=C1 + [H], 113.2
C-H: O=C1[C]=CC(=O)C(c2ccco2)=C1 + [H], 113.3
C-H: O=C1[C]=C(c2ccco2)C(=O)C=C1 + [H], 114.4
C-H: O=C1C=CC(=O)C(c2cc[c]o2)=C1 + [H], 119.9
C-H: O=C1C=CC(=O)C(c2[c]cco2)=C1 + [H], 120.2
C-H: O=C1C=CC(=O)C(c2c[c]co2)=C1 + [H], 120.3
C-C: O=C1[C]=CC(=O)C=C1 + [c]1ccco1, 129.2